Calculated bond lengths and angles (gas phase, atoms numbered as in the SMILES, hydrogens last)

**CC(=O)[C@@]1(N)SCO[C@@H]2[C@H](C#N)OC[C@H]21**

bond	length (Å)
C1-C2	1.506
C2=O3	1.212
C2-C4	1.528
C4-N5	1.442
C4-S6	1.866
S6-C7	1.821
C7-O8	1.404
O8-C9	1.402
C9-C10	1.522
C10-C11	1.479
C11#N12	1.156
C10-O13	1.416
O13-C14	1.448
C14-C15	1.522
C15-C4	1.519
C15-C9	1.526

angle	value (degrees)
C1-C2-O3	121.6
C1-C2-C4	117.3
O3-C2-C4	121.1
C2-C4-N5	110.2
C2-C4-S6	104.9
C2-C4-C15	115.9
N5-C4-S6	110.2
N5-C4-C15	108.9
S6-C4-C15	106.4
C4-S6-C7	100.0
S6-C7-O8	113.3
C7-O8-C9	109.2
O8-C9-C10	114.2
O8-C9-C15	113.8

**CC(=O)[C@@]1(N)SCO[C@H]2[C@@H](C#N)OC[C@@H]21**

bond	length (Å)
C1-C2	1.502
C2=O3	1.211
C2-C4	1.545
C4-N5	1.451
C4-S6	1.828
S6-C7	1.820
C7-O8	1.406
O8-C9	1.402
C9-C10	1.522
C10-C11	1.479
C11#N12	1.156
C10-O13	1.416
O13-C14	1.447
C14-C15	1.522
C15-C4	1.537
C15-C9	1.521

angle	value (degrees)
C1-C2-O3	122.3
C1-C2-C4	119.6
O3-C2-C4	118.0
C2-C4-N5	112.4
C2-C4-S6	109.4
C2-C4-C15	107.3
N5-C4-S6	110.6
N5-C4-C15	110.5
S6-C4-C15	106.5
C4-S6-C7	98.3
S6-C7-O8	113.8
C7-O8-C9	109.3
O8-C9-C10	114.3
O8-C9-C15	113.7

**CC(=O)[C@@]1(N)SCO[C@H]2[C@H](C#N)OC[C@@H]21**

bond	length (Å)
C1-C2	1.502
C2=O3	1.210
C2-C4	1.545
C4-N5	1.451
C4-S6	1.829
S6-C7	1.822
C7-O8	1.406
O8-C9	1.404
C9-C10	1.525
C10-C11	1.469
C11#N12	1.156
C10-O13	1.424
O13-C14	1.439
C14-C15	1.517
C15-C4	1.536
C15-C9	1.520

angle	value (degrees)
C1-C2-O3	122.2
C1-C2-C4	119.7
O3-C2-C4	118.1
C2-C4-N5	112.4
C2-C4-S6	109.5
C2-C4-C15	107.4
N5-C4-S6	110.5
N5-C4-C15	110.4
S6-C4-C15	106.5
C4-S6-C7	98.3
S6-C7-O8	113.6
C7-O8-C9	108.9
O8-C9-C10	112.8
O8-C9-C15	113.5

**CC(=O)[C@@]1(/N=C/C2CCCCC2)CCC[C@@H]([Si](C)(C)C)CO1**

bond	length (Å)
C1-C2	1.506
C2=O3	1.209
C2-C4	1.552
C4-N5	1.448
N5=C6	1.271
C6-C7	1.494
C7-C8	1.531
C8-C9	1.525
C9-C10	1.525
C10-C11	1.525
C11-C12	1.525
C4-C13	1.525
C13-C14	1.527
C14-C15	1.531
C15-C16	1.544
C16-Si17	1.891
Si17-C18	1.871
Si17-C19	1.869
Si17-C20	1.870
C16-C21	1.518
C21-O22	1.430
O22-C4	1.419
C12-C7	1.532

angle	value (degrees)
C1-C2-O3	122.4
C1-C2-C4	116.1
O3-C2-C4	121.4
C2-C4-N5	104.1
C2-C4-C13	112.1
C2-C4-O22	109.2
N5-C4-C13	107.0
N5-C4-O22	111.0
C13-C4-O22	113.1
C4-N5-C6	119.4
N5-C6-C7	121.5
C6-C7-C8	110.4
C6-C7-C12	109.9
C8-C7-C12	110.3

**CC(=O)[C@@]1(/N=C/C2CCCCC2)CCC[C@H]([Si](C)(C)C)CO1**

bond	length (Å)
C1-C2	1.503
C2=O3	1.211
C2-C4	1.544
C4-N5	1.443
N5=C6	1.270
C6-C7	1.494
C7-C8	1.532
C8-C9	1.525
C9-C10	1.525
C10-C11	1.525
C11-C12	1.525
C4-C13	1.520
C13-C14	1.524
C14-C15	1.536
C15-C16	1.534
C16-Si17	1.884
Si17-C18	1.871
Si17-C19	1.870
Si17-C20	1.870
C16-C21	1.552
C21-O22	1.427
O22-C4	1.427
C12-C7	1.532

angle	value (degrees)
C1-C2-O3	122.7
C1-C2-C4	116.5
O3-C2-C4	120.7
C2-C4-N5	108.2
C2-C4-C13	111.5
C2-C4-O22	104.4
N5-C4-C13	108.6
N5-C4-O22	111.1
C13-C4-O22	113.0
C4-N5-C6	119.7
N5-C6-C7	121.7
C6-C7-C8	109.9
C6-C7-C12	110.2
C8-C7-C12	110.3

**CC(=O)[C@@]1(/N=N/c2nccs2)CCCCc2cccc(NO)c21**

bond	length (Å)
C1-C2	1.504
C2=O3	1.220
C2-C4	1.542
C4-N5	1.486
N5=N6	1.245
N6-C7	1.407
C7:N8	1.300
N8:C9	1.369
C9:C10	1.364
C10:S11	1.711
C4-C12	1.548
C12-C13	1.528
C13-C14	1.529
C14-C15	1.531
C15-C16	1.503
C16:C17	1.394
C17:C18	1.391
C18:C19	1.385
C19:C20	1.390
C20-N21	1.435
N21-O22	1.430
C20:C23	1.397
C23-C4	1.526
S11:C7	1.735
C23:C16	1.405

angle	value (degrees)
C1-C2-O3	121.7
C1-C2-C4	117.6
O3-C2-C4	119.3
C2-C4-N5	107.7
C2-C4-C12	104.2
C2-C4-C23	109.8
N5-C4-C12	114.6
N5-C4-C23	103.2
C12-C4-C23	117.2
C4-N5-N6	115.0
N5-N6-C7	112.2
N6-C7-N8	121.3
N6-C7-S11	122.8
N8-C7-S11	115.9